# Calculated acidities (isolated molecules, 298.15 K, machine-learned potential, ±0.5 kcal/mol)

## C#CCCC(Cl)CF

ion formed	atom	deprotonation enthalpy (kcal/mol)
[C-]#CCCC(Cl)CF	C	370.8

## COCC(=O)C=C(O)S

ion formed	atom	deprotonation enthalpy (kcal/mol)
COCC(=O)C=C(O)[S-]	S	323.2
COCC(=O)C=C([O-])S	O	327.4

## C=CS(=O)(=O)CCC=O

ion formed	atom	deprotonation enthalpy (kcal/mol)
C=CS(=O)(=O)C[CH-]C=O	C	343.1
C=CS(=O)(=O)[CH-]CC=O	C	356.5

## C#CC1OC1CCl

ion formed	atom	deprotonation enthalpy (kcal/mol)
[C-]#CC1OC1CCl	C	365.5

## Nc1ccc(Cl)s1

ion formed	atom	deprotonation enthalpy (kcal/mol)
[NH-]c1ccc(Cl)s1	N	354.6

## CC(=O)CC(C)(C)C#N

ion formed	atom	deprotonation enthalpy (kcal/mol)
CC(=O)[CH-]C(C)(C)C#N	C	352.1
[CH2-]C(=O)CC(C)(C)C#N	C	355.3

## C=CCC(C)S(C)(=O)=O

ion formed	atom	deprotonation enthalpy (kcal/mol)
C=CCC(C)S([CH2-])(=O)=O	C	364.5
C=CC[C-](C)S(C)(=O)=O	C	367.5

## CC(=O)OCC1CC1

ion formed	atom	deprotonation enthalpy (kcal/mol)
[CH2-]C(=O)OCC1CC1	C	371.6

## CC#CC(O)(O)CCF

ion formed	atom	deprotonation enthalpy (kcal/mol)
CC#CC([O-])(O)CCF	O	354.1

## CC(C=O)c1cccs1

ion formed	atom	deprotonation enthalpy (kcal/mol)
C[C-](C=O)c1cccs1	C	345.8

## CCC(N)CC(C)=O

ion formed	atom	deprotonation enthalpy (kcal/mol)
CCC(N)[CH-]C(C)=O	C	362.7
[CH2-]C(=O)CC(N)CC	C	364.6
CCC([NH-])CC(C)=O	N	384.4